Electron affinities of radicals (calculated, gas phase, 298.15 K, machine-learned potential, ±2 kJ/mol)

{"radical": "C[CH]C(=O)c1cccc(C(F)(F)F)c1", "anion": "C[CH-]C(=O)c1cccc(C(F)(F)F)c1", "electron_affinity_kj_per_mol": 210.9}
{"radical": "CC(=O)NCNC(=O)N[CH]C(=O)O", "anion": "CC(=O)NCNC(=O)N[CH-]C(=O)O", "electron_affinity_kj_per_mol": 221.4}
{"radical": "CCc1ccnc([NH])n1", "anion": "CCc1ccnc([NH-])n1", "electron_affinity_kj_per_mol": 231.6}
{"radical": "[CH2]C(=O)NCNC(=O)NCC(=O)O", "anion": "[CH2-]C(=O)NCNC(=O)NCC(=O)O", "electron_affinity_kj_per_mol": 255.8}
{"radical": "CC(=O)NC[N]C(=O)NCC(=O)O", "anion": "CC(=O)NC[N-]C(=O)NCC(=O)O", "electron_affinity_kj_per_mol": 343.5}
{"radical": "CC(=O)[N]CNC(=O)NCC(=O)O", "anion": "CC(=O)[N-]CNC(=O)NCC(=O)O", "electron_affinity_kj_per_mol": 343.9}
{"radical": "CC(=O)NCNC(=O)[N]CC(=O)O", "anion": "CC(=O)NCNC(=O)[N-]CC(=O)O", "electron_affinity_kj_per_mol": 358.2}
{"radical": "[O]C(=O)CCBr", "anion": "O=C([O-])CCBr", "electron_affinity_kj_per_mol": 367.8}
{"radical": "CC(=O)NCNC(=O)NCC([O])=O", "anion": "CC(=O)NCNC(=O)NCC(=O)[O-]", "electron_affinity_kj_per_mol": 412.2}